Conformers of OC[C@H](CC1CCC1)C1CCC1 (calculated, gas phase, atoms numbered as in the SMILES, hydrogens last, from a machine-learned potential, ±0.4 kJ/mol)

| conformer | shape | relative energy (kJ/mol) |
| --- | --- | --- |
| 1 | H13-O1-C2-C3 -66°; O1-C2-C3-C4 60°; C2-C3-C4-C5 59°; C3-C4-C5-C6 170°; C2-C3-C9-C10 -64° | 0.00 |
| 2 | H13-O1-C2-C3 -66°; O1-C2-C3-C4 -56°; C2-C3-C4-C5 -64°; C3-C4-C5-C6 76°; C2-C3-C9-C10 -68° | 3.01 |
| 3 | H13-O1-C2-C3 177°; O1-C2-C3-C4 57°; C2-C3-C4-C5 61°; C3-C4-C5-C6 171°; C2-C3-C9-C10 -169° | 3.33 |
| 4 | H13-O1-C2-C3 -176°; O1-C2-C3-C4 -75°; C2-C3-C4-C5 66°; C3-C4-C5-C6 64°; C2-C3-C9-C10 -66° | 3.64 |
| 5 | H13-O1-C2-C3 -177°; O1-C2-C3-C4 -168°; C2-C3-C4-C5 -65°; C3-C4-C5-C6 76°; C2-C3-C9-C10 -71° | 6.22 |